# Calculated isomers (isolated molecules, 298.15 K)

## C9H7F3O2 (±1 kJ/mol)

isomer: enthalpy above the lowest of these (kJ/mol)
- C#CC/C(=C\C=C)C(=O)OC(F)(F)F: 0
- C#CC/C(=C/C=C)C(=O)OC(F)(F)F: 3

## C10H13ClN2O (±3 kJ/mol)

- CC(=O)N[C@H](C)c1c(N)cccc1Cl: 0
- CN(Cc1ccc(N)cc1)C(=O)CCl: 62
- CN(C)CNC(=O)c1cccc(Cl)c1: 81

## C13H10N2O (±1.1 kJ/mol)

- C=C(CO/C=C/C#N)c1ccc(C#N)cc1: 0
- C=C(CO/C=C\C#N)c1ccc(C#N)cc1: 2

## C7H14N2O (±0.8 kJ/mol)

- CCC/C=N/CNC(C)=O: 0
- CCC/C=N\CNC(C)=O: 16

## C8H9F3N2O2 (±3 kJ/mol)

- CC(=O)Nc1cc(CN)c(C(F)(F)F)o1: 0
- CNc1ncc(OC(F)(F)F)cc1OC: 29

## C4H6BrCl (±0.7 kJ/mol)

- ClC/C=C/CBr: 0
- ClC/C=C\CBr: 6

## C4H10N2O3 (±1.7 kJ/mol)

- NCC(O)(O)CC(N)=O: 0
- NC(=O)C[C@](N)(O)CO: 13
- NCC[C@](N)(O)C(=O)O: 24
- CC(=O)OCC(N)(N)O: 30
- NCNC(=O)OCCO: 64
- COCNC(=O)OCN: 85
- CONC(=O)NCCO: 230
- NC[C@H](CO)C[N+](=O)[O-]: 356
- NC[C@H](CCO)[N+](=O)[O-]: 361
- CN(C)COC[N+](=O)[O-]: 435
- COC[C@H](C)N[N+](=O)[O-]: 442
- CN(C)CCO[N+](=O)[O-]: 524

## C5H8ClNO (±0.8 kJ/mol)

- CC(=O)C/C=N/CCl: 0
- CC(=O)C/C=N\CCl: 13